A relaxed molecule, calculated positions (Å). Atoms in the order of the SMILES, hydrogens last

N#Cc1ccc(C(=O)CC(=O)C(F)F)cc1:

N1: at (-0.11, -5.62, -1.86)
C2: at (-0.13, -4.54, -1.43)
C3: at (-0.15, -3.20, -0.91)
C4: at (-0.37, -2.13, -1.76)
C5: at (-0.38, -0.84, -1.25)
C6: at (-0.17, -0.62, 0.11)
C7: at (-0.18, 0.75, 0.70)
O8: at (-0.01, 0.92, 1.89)
C9: at (-0.41, 1.93, -0.21)
C10: at (-0.36, 3.22, 0.58)
O11: at (-1.31, 3.95, 0.72)
C12: at (0.97, 3.59, 1.25)
F13: at (1.22, 4.90, 1.04)
F14: at (1.98, 2.88, 0.67)
C15: at (0.05, -1.71, 0.96)
C16: at (0.06, -2.99, 0.46)
H17: at (-0.53, -2.30, -2.82)
H18: at (-0.55, -0.01, -1.92)
H19: at (0.35, 1.95, -0.99)
H20: at (-1.39, 1.86, -0.68)
H21: at (0.96, 3.38, 2.31)
H22: at (0.20, -1.52, 2.01)
H23: at (0.23, -3.84, 1.11)

Bonds of each atom but hydrogen, with their lengths:
N1: C2 1.16
C2: N1 1.16, C3 1.44
C3: C2 1.44, C4 1.38, C16 1.40
C4: C3 1.38, C5 1.39, H17 1.09
C5: C4 1.39, C6 1.39, H18 1.08
C6: C5 1.39, C7 1.49, C15 1.40
C7: C6 1.49, O8 1.21, C9 1.51
O8: C7 1.21
C9: C7 1.51, C10 1.51, H19 1.09, H20 1.09
C10: C9 1.51, O11 1.21, C12 1.53
O11: C10 1.21
C12: C10 1.53, F13 1.35, F14 1.36, H21 1.08
F13: C12 1.35
F14: C12 1.36
C15: C6 1.40, C16 1.37, H22 1.08
C16: C3 1.40, C15 1.37, H23 1.08